**Bond dissociation enthalpies, computed (gas phase, 298.15 K, machine-learned potential, ±2 kJ/mol)**

NC(=O)CN(C=O)CCC(=O)O

| bond | radicals formed | bond dissociation enthalpy (kJ/mol) |
| --- | --- | --- |
| C-C | [CH2]N(C=O)CC(N)=O + [CH2]C(=O)O | 338 |
| C-C | N[C]=O + [CH2]N(C=O)CCC(=O)O | 343 |
| C-H | NC(=O)[CH]N(C=O)CCC(=O)O + [H] | 388 |
| C-N | [CH2]C(N)=O + O=C[N]CCC(=O)O | 388 |
| C-N | NC(=O)C[N]CCC(=O)O + [CH]=O | 390 |
| C-C | [CH2]CN(C=O)CC(N)=O + O=[C]O | 393 |
| C-H | NC(=O)CN([CH]CC(=O)O)C=O + [H] | 397 |
| C-N | NC(=O)C[N]C=O + [CH2]CC(=O)O | 401 |
| C-H | NC(=O)CN([C]=O)CCC(=O)O + [H] | 403 |
| C-H | NC(=O)CN(C=O)C[CH]C(=O)O + [H] | 404 |
| C-N | [NH2] + O=[C]CN(C=O)CCC(=O)O | 424 |
| O-H | NC(=O)CN(C=O)CCC([O])=O + [H] | 458 |
| C-O | NC(=O)CN(C=O)CC[C]=O + [OH] | 460 |
| N-H | [NH]C(=O)CN(C=O)CCC(=O)O + [H] | 476 |

CC(=O)C(=O)CN(C)C

| bond | radicals formed | bond dissociation enthalpy (kJ/mol) |
| --- | --- | --- |
| C-N | [CH2]C(=O)C(C)=O + C[N]C | 295 |
| C-H | CC(=O)C(=O)[CH]N(C)C + [H] | 296 |
| C-C | C[C]=O + CN(C)C[C]=O | 297 |
| C-C | CC(=O)[C]=O + [CH2]N(C)C | 309 |
| C-N | C[N]CC(=O)C(C)=O + [CH3] | 331 |
| C-C | [CH3] + CN(C)CC(=O)[C]=O | 341 |
| C-H | [CH2]N(C)CC(=O)C(C)=O + [H] | 387 |
| C-H | [CH2]C(=O)C(=O)CN(C)C + [H] | 399 |

CC(C)(C)C1CCN(Br)C(=O)C1

| bond | radicals formed | bond dissociation enthalpy (kJ/mol) |
| --- | --- | --- |
| Br-N | CC(C)(C)C1CC[N]C(=O)C1 + [Br] | 225 |
| C-C | C[C](C)C + O=C1C[CH]CCN1Br | 352 |
| C-C | [CH3] + C[C](C)C1CCN(Br)C(=O)C1 | 360 |
| C-H | CC(C)(C)C1C[CH]N(Br)C(=O)C1 + [H] | 389 |
| C-H | CC(C)(C)C1[CH]C(=O)N(Br)CC1 + [H] | 391 |
| C-H | CC(C)(C)[C]1CCN(Br)C(=O)C1 + [H] | 408 |
| C-H | CC(C)(C)C1[CH]CN(Br)C(=O)C1 + [H] | 417 |
| C-H | [CH2]C(C)(C)C1CCN(Br)C(=O)C1 + [H] | 427 |

CS(=O)(=O)CC(=O)OCCl

| bond | radicals formed | bond dissociation enthalpy (kJ/mol) |
| --- | --- | --- |
| C-S | C[S](=O)=O + [CH2]C(=O)OCCl | 271 |
| C-S | [CH3] + O=C(C[S](=O)=O)OCCl | 311 |
| C-Cl | [CH2]OC(=O)CS(C)(=O)=O + [Cl] | 345 |
| C-O | CS(=O)(=O)CC([O])=O + [CH2]Cl | 370 |
| C-C | [CH2]S(C)(=O)=O + O=[C]OCCl | 394 |
| C-O | CS(=O)(=O)C[C]=O + [O]CCl | 408 |
| C-H | CS(=O)(=O)CC(=O)O[CH]Cl + [H] | 415 |
| C-H | CS(=O)(=O)[CH]C(=O)OCCl + [H] | 418 |
| C-H | [CH2]S(=O)(=O)CC(=O)OCCl + [H] | 438 |

C#CCC=C=COc1ccccc1

| bond | radicals formed | bond dissociation enthalpy (kJ/mol) |
| --- | --- | --- |
| C-O | [CH]=C=CCC#C + [O]c1ccccc1 | 226 |
| C-C | C#C[CH2] + [CH]=C=COc1ccccc1 | 272 |
| C-O | C#CCC=C=C[O] + [c]1ccccc1 | 329 |
| C-H | C#C[CH]C=C=COc1ccccc1 + [H] | 330 |
| C-H | C#CC[C]=C=COc1ccccc1 + [H] | 367 |
| C-H | C#CCC=C=[C]Oc1ccccc1 + [H] | 400 |
| C-C | [C]#C + [CH2]C=C=COc1ccccc1 | 463 |
| C-H | C#CCC=C=COc1c[c]ccc1 + [H] | 472 |
| C-H | C#CCC=C=COc1cc[c]cc1 + [H] | 473 |
| C-H | C#CCC=C=COc1[c]cccc1 + [H] | 474 |
| C-H | [C]#CCC=C=COc1ccccc1 + [H] | 557 |

CN(C)c1cccc(OCS(C)(=O)=O)c1

| bond | radicals formed | bond dissociation enthalpy (kJ/mol) |
| --- | --- | --- |
| C-O | CN(C)c1cccc([O])c1 + [CH2]S(C)(=O)=O | 276 |
| C-S | [CH2]Oc1cccc(N(C)C)c1 + C[S](=O)=O | 279 |
| C-N | [CH3] + C[N]c1cccc(OCS(C)(=O)=O)c1 | 295 |
| C-S | CN(C)c1cccc(OC[S](=O)=O)c1 + [CH3] | 300 |
| C-H | [CH2]N(C)c1cccc(OCS(C)(=O)=O)c1 + [H] | 378 |
| C-N | C[N]C + CS(=O)(=O)COc1c[c]ccc1 | 401 |
| C-H | CN(C)c1cccc(O[CH]S(C)(=O)=O)c1 + [H] | 403 |
| C-O | CN(C)c1c[c]ccc1 + CS(=O)(=O)C[O] | 431 |
| C-H | [CH2]S(=O)(=O)COc1cccc(N(C)C)c1 + [H] | 439 |
| C-H | CN(C)c1[c]c(OCS(C)(=O)=O)ccc1 + [H] | 467 |
| C-H | CN(C)c1[c]ccc(OCS(C)(=O)=O)c1 + [H] | 469 |
| C-H | CN(C)c1c[c]cc(OCS(C)(=O)=O)c1 + [H] | 470 |
| C-H | CN(C)c1cc[c]c(OCS(C)(=O)=O)c1 + [H] | 479 |